# Conformers, computed (gas phase, atoms numbered as in the SMILES, hydrogens last, ±0.004 eV)

## NC(=O)[C@@H](Cl)CC[SiH3]

| conformer | shape | ΔE (eV) |
| --- | --- | --- |
| 1 | H9-N1-C2-O3 -177°; N1-C2-C4-Cl5 -4°; C2-C4-C6-C7 -60°; C4-C6-C7-Si8 179° | 0.000 |
| 2 | H9-N1-C2-O3 -174°; N1-C2-C4-Cl5 -14°; C2-C4-C6-C7 169°; C4-C6-C7-Si8 179° | 0.016 |
| 3 | H9-N1-C2-O3 -165°; N1-C2-C4-Cl5 -38°; C2-C4-C6-C7 61°; C4-C6-C7-Si8 180° | 0.040 |

## CN(C)C(=O)[C@@]1(Oc2c[nH]nc2NO)CN1

| conformer | shape | ΔE (eV) |
| --- | --- | --- |
| 1 | C1-N2-C4-O5 9°; N2-C4-C6-O7 43°; C4-C6-O7-C8 96°; C6-O7-C8-C9 138°; N11-C12-N13-O14 -94°; hydrogen bond O14-H···O5 1.84 Å | 0.000 |
| 2 | C1-N2-C4-O5 -179°; N2-C4-C6-O7 60°; C4-C6-O7-C8 123°; C6-O7-C8-C9 137°; N11-C12-N13-O14 125°; hydrogen bond O14-H···O5 1.91 Å | 0.050 |
| 3 | C1-N2-C4-O5 169°; N2-C4-C6-O7 -40°; C4-C6-O7-C8 -60°; C6-O7-C8-C9 -32°; N11-C12-N13-O14 -6°; hydrogen bond O14-H···N11 2.06 Å; hydrogen bond N16-H···O5 2.16 Å | 0.071 |
| 4 | C1-N2-C4-O5 -3°; N2-C4-C6-O7 74°; C4-C6-O7-C8 127°; C6-O7-C8-C9 134°; N11-C12-N13-O14 124°; hydrogen bond O14-H···O5 1.84 Å | 0.087 |

## C=CC(=O)CC(C)=O

| conformer | shape | ΔE (eV) |
| --- | --- | --- |
| 1 | C1-C2-C3-O4 171°; C2-C3-C5-C6 83°; C3-C5-C6-C7 76° | 0.000 |
| 2 | C1-C2-C3-O4 5°; C2-C3-C5-C6 -77°; C3-C5-C6-C7 -84° | 0.043 |
| 3 | C1-C2-C3-O4 180°; C2-C3-C5-C6 -178°; C3-C5-C6-C7 -73° | 0.056 |